Calculated geometry and vibrations (gas phase, Å, at the energy minimum)

**C=CCS/C=C\C(=O)O, C6H8O2S**

17
C=CCS/C=C\C(=O)O
H 1.0120 -0.2605 -0.3727
S -1.3084 0.3192 -0.2812
H -1.2629 2.5088 -1.0823
H -1.8634 -4.3161 1.2217
C 1.8309 2.4502 -0.1359
C -0.4497 1.8081 -0.8924
H 2.5072 2.8440 0.6082
O -2.2889 -2.1709 0.6211
H 0.0333 1.5840 -1.8427
O -0.9921 -3.9653 1.0006
H 0.9710 -2.5652 0.3250
C 0.0628 -0.7218 -0.1292
C 0.5209 2.3615 0.0930
C 0.0498 -2.0071 0.2675
H 0.1129 2.6733 1.0472
H 2.2559 2.1381 -1.0814
C -1.1913 -2.6802 0.6336

Frequencies (harmonic, cm-1): 46, 70, 86, 124, 132, 223, 305, 344, 360, 410, 548, 592, 606, 692, 709, 755, 772, 815, 893, 940, 953, 960, 967, 1019, 1104, 1159, 1214, 1236, 1261, 1321, 1330, 1427, 1449, 1479, 1622, 1686, 1772, 3057, 3112, 3143, 3168, 3171, 3221, 3240, 3781
Zero-point energy: 81.9 kcal/mol
Entropy at 298.15 K (vibrations below 60 cm^-1 counted as 60): 415.6 J/(mol K)
Rotational constants (GHz): 3.621, 0.642, 0.567

**CC(=O)NCC(=O)NC[N+](=O)[O-], C5H9N3O4**

21
CC(=O)NCC(=O)NC[N+](=O)[O-]
O 1.9079 0.5226 0.3538
H 0.8285 1.8728 -1.9930
N -0.8177 -0.5574 -1.4289
C -0.3705 -1.4555 0.7907
N -0.3196 -0.3057 1.5399
N 2.0262 0.3608 1.5554
O 3.0400 0.5331 2.2054
H -0.6911 2.4193 -2.7053
H 0.6411 0.7066 3.0788
H -0.1708 -0.9738 -2.0745
H 0.0853 0.9313 -3.2972
O 0.3333 -2.4196 1.0057
C -1.3533 -1.3891 -0.3677
C -0.1174 1.5426 -2.4209
C 0.8013 -0.0888 2.3594
O -1.4698 1.3694 -0.4539
H 1.1210 -1.0015 2.8495
C -0.8655 0.7964 -1.3534
H -0.8026 0.4957 1.1462
H -2.3022 -0.9632 -0.0477
H -1.5044 -2.3961 -0.7424

Frequencies (harmonic, cm-1): 42, 53, 63, 79, 88, 108, 154, 234, 263, 305, 363, 378, 444, 481, 509, 561, 598, 637, 644, 718, 768, 795, 859, 890, 900, 1000, 1036, 1064, 1104, 1118, 1193, 1248, 1298, 1309, 1314, 1357, 1380, 1407, 1410, 1468, 1473, 1480, 1495, 1558, 1584, 1627, 1723, 1780, 3057, 3090, 3126, 3137, 3163, 3164, 3197, 3472, 3649
Zero-point energy: 102.1 kcal/mol
Entropy at 298.15 K (vibrations below 60 cm^-1 counted as 60): 467.7 J/(mol K)
Rotational constants (GHz): 1.303, 0.733, 0.568

**C=C[C@]12CNCN[C@H]1CCN[C@H]2C(=O)O[C@H](N)[C@@H]1CC[C@@H]1O, C15H26N4O3**

48
C=C[C@]12CNCN[C@H]1CCN[C@H]2C(=O)O[C@H](N)[C@@H]1CC[C@@H]1O
C 3.8376 -1.0261 0.3164
C -1.9552 -0.1067 -3.0342
H 3.8560 -0.6316 -0.6962
C -0.8708 1.5169 -0.5743
C -3.3932 -0.2663 1.4604
H 3.2806 -1.2014 3.8047
O 4.0538 -1.4177 3.2704
C -1.8977 0.3701 -0.5052
H -1.1729 0.6032 -3.3067
H -3.5839 -0.2805 -1.6694
C 1.7136 -0.8026 1.8254
H -0.3389 1.5937 0.3719
C -1.3104 -1.4584 -2.7667
H -0.9165 3.5449 -0.7934
H 1.7794 -1.8789 1.9644
H 2.8769 0.8108 1.0573
C 3.0230 -0.2291 1.3588
C -1.2488 -1.0367 -0.4075
H -3.2358 -1.3311 1.3688
C -2.8143 0.6371 0.6671
H 4.4972 0.5606 2.8662
H -2.6429 -0.1603 -3.8794
N -0.4801 -1.4618 -1.5694
H 0.4253 -0.6067 3.3667
C 4.2084 -0.3581 2.3519
H 0.3242 -0.8584 -1.6894
H 5.7152 -1.6747 1.3975
H 3.5344 -2.0710 0.2836
O 0.7782 -0.5796 0.7237
O -0.6756 -1.9464 1.7567
H 1.2117 0.7890 2.9811
C -2.2939 2.7614 -2.0820
H -2.0639 -1.7552 -0.3045
N -1.5729 2.7756 -0.8133
H 5.7284 0.0038 0.8132
H -3.0079 1.6872 0.8495
H -0.1241 1.3010 -1.3513
C 5.1010 -0.8045 1.1834
H -3.9997 1.9341 -1.4161
H -4.0420 0.0590 2.2616
N -3.2956 1.7177 -2.1109
H -0.6990 -1.7703 -3.6125
H -1.6229 2.6133 -2.9366
H -2.0824 -2.2206 -2.6296
N 1.3060 -0.2147 3.0620
H -2.7890 3.7221 -2.2101
C -2.7376 0.3951 -1.8221
C -0.3829 -1.2478 0.8180

Frequencies (harmonic, cm-1): 19, 27, 41, 58, 65, 83, 90, 120, 143, 164, 184, 199, 211, 225, 246, 272, 286, 323, 329, 361, 377, 388, 400, 408, 419, 426, 428, 482, 532, 550, 561, 564, 570, 587, 648, 687, 705, 711, 739, 766, 786, 814, 840, 847, 862, 873, 885, 903, 914, 929, 940, 946, 951, 954, 964, 971, 1003, 1015, 1027, 1040, 1052, 1064, 1069, 1088, 1092, 1110, 1136, 1154, 1159, 1168, 1174, 1192, 1200, 1219, 1221, 1232, 1234, 1253, 1254, 1264, 1276, 1279, 1287, 1303, 1315, 1322, 1331, 1340, 1346, 1352, 1358, 1366, 1380, 1394, 1407, 1412, 1421, 1423, 1461, 1465, 1474, 1475, 1485, 1492, 1499, 1499, 1506, 1510, 1523, 1659, 1681, 1783, 2963, 2987, 3029, 3031, 3036, 3049, 3054, 3066, 3074, 3080, 3090, 3097, 3099, 3101, 3118, 3129, 3146, 3152, 3167, 3240, 3513, 3518, 3522, 3529, 3605, 3757
Zero-point energy: 264.7 kcal/mol
Entropy at 298.15 K (vibrations below 60 cm^-1 counted as 60): 622.9 J/(mol K)
Rotational constants (GHz): 0.530, 0.158, 0.152

**C=C[C@]12CNCN[C@H]1CCN[C@H]2C(=O)O[C@@H](N)[C@H]1CC[C@@H]1O, C15H26N4O3**

48
C=C[C@]12CNCN[C@H]1CCN[C@H]2C(=O)O[C@@H](N)[C@H]1CC[C@@H]1O
H 0.6406 -0.4876 -2.9653
H -1.7188 0.0944 -3.2368
H 2.4975 2.4085 1.2987
H -1.5007 2.0996 0.1762
C 2.5547 0.4831 2.2509
H 1.6555 -2.5408 -2.2802
C 2.8168 -0.6469 1.2403
H -3.7731 -1.3439 -0.5051
H 3.8419 -0.0269 -0.2441
H 0.8210 -0.6926 2.9058
C 1.8371 1.7521 1.8609
C -0.2463 1.2857 -1.2035
H 0.5566 -2.6419 -0.7951
H 2.3081 -2.6194 2.2094
H 0.0799 1.5721 -2.2066
H 3.5097 0.7644 2.6976
H -1.7795 -0.0699 0.5800
H 2.0033 -0.4896 4.2210
C 1.8797 -0.5822 3.1458
N -1.2131 2.2817 -0.7773
N 1.3490 2.4271 3.0080
C -0.7712 -0.1814 -1.3242
C 1.0009 1.3854 -0.3483
H 0.8769 3.2869 2.7692
O 0.7095 1.4528 0.9548
H 1.9444 -0.7847 0.5977
H -3.4906 0.6878 -0.8348
H -3.0695 3.0465 -1.3153
H -2.0934 -2.0979 -2.7461
C 0.2985 -0.9604 -2.0479
H -0.2506 -0.9367 0.6347
C -2.0450 -0.1431 -2.2188
H -3.4253 -2.9743 -1.0842
H -2.0367 -2.4684 0.7585
C 2.7353 -1.6387 2.4028
H 0.7234 1.8425 3.5440
C -1.1469 -0.7853 0.0338
C 0.8678 -2.1076 -1.6802
H -2.0105 2.6285 -2.6518
O 2.1248 1.4029 -0.7945
H -3.8435 0.9641 -2.5296
C -3.0373 0.9375 -1.7951
H 3.7115 -1.7432 2.8734
C -3.0059 -1.9769 -0.9669
N -1.8031 -2.0783 -0.1457
N -2.7120 -1.4442 -2.2797
O 3.9933 -0.6374 0.4851
C -2.3645 2.2967 -1.6718

Frequencies (harmonic, cm-1): 30, 43, 50, 74, 94, 120, 124, 137, 157, 172, 202, 205, 221, 230, 244, 271, 283, 296, 325, 355, 365, 373, 388, 406, 427, 439, 448, 470, 481, 511, 523, 558, 587, 602, 631, 651, 688, 708, 716, 764, 787, 810, 818, 821, 841, 854, 881, 889, 916, 933, 936, 948, 950, 952, 954, 1004, 1007, 1017, 1034, 1039, 1051, 1081, 1083, 1088, 1104, 1116, 1120, 1144, 1164, 1170, 1180, 1196, 1207, 1212, 1222, 1232, 1239, 1248, 1256, 1264, 1277, 1282, 1296, 1312, 1315, 1319, 1330, 1339, 1344, 1353, 1367, 1385, 1387, 1398, 1402, 1407, 1425, 1440, 1448, 1456, 1481, 1482, 1490, 1492, 1500, 1509, 1514, 1515, 1525, 1668, 1686, 1767, 2952, 2987, 3017, 3028, 3047, 3049, 3054, 3056, 3073, 3078, 3090, 3091, 3096, 3100, 3111, 3119, 3129, 3140, 3157, 3249, 3507, 3519, 3525, 3526, 3619, 3792
Zero-point energy: 264.7 kcal/mol
Entropy at 298.15 K (vibrations below 60 cm^-1 counted as 60): 610.2 J/(mol K)
Rotational constants (GHz): 0.460, 0.216, 0.189

**C=C[C@]12CNCN[C@H]1CCN[C@H]2C(=O)O[C@@H](N)[C@@H]1CC[C@H]1O, C15H26N4O3**

48
C=C[C@]12CNCN[C@H]1CCN[C@H]2C(=O)O[C@@H](N)[C@@H]1CC[C@H]1O
H 0.4927 0.5230 3.4381
N 3.3664 -1.8136 1.6383
H 0.3042 -4.7292 -0.0145
H -4.8886 1.4888 -0.3338
C 0.7886 -2.8827 0.8499
H -3.0119 -0.2098 -1.5707
C -3.1355 0.5562 -0.8091
H 4.1946 -0.2943 0.3722
H 0.7709 -3.3076 1.8495
H 1.0226 2.0569 2.7305
H 2.9414 -2.6153 -0.8098
C 2.1173 -1.1239 1.9505
H 1.1278 -1.2460 -1.3646
H -1.2248 2.9661 -3.8422
N -4.4587 0.5802 -0.2898
C 2.2793 0.3654 2.2566
C -1.1962 2.0720 -1.7700
H 1.9048 0.0927 -0.5466
C 3.9583 -1.3655 0.3769
C 0.5298 -3.6854 -0.1801
H -1.6925 4.0337 -2.4969
C 1.7723 -0.9913 -0.5297
H -0.6583 -1.0971 1.9790
C 1.1113 -1.4028 0.8019
N 3.0765 -1.6139 -0.7368
C -2.6636 1.9000 -1.3016
H 4.0255 -1.6906 2.3974
H 2.9368 0.4759 3.1218
O -0.2618 2.6443 -0.9003
H 0.0186 1.9877 -0.2409
H 2.7407 0.8931 1.4225
O -2.2238 0.1874 0.2836
H -0.8285 1.1338 -2.1996
C -3.1053 2.3755 -2.7033
O -1.1546 -1.2927 -1.0355
H 0.5184 -3.3316 -1.2008
H 1.7083 -1.5941 2.8527
N 0.0712 0.8029 1.3772
C -0.1857 -0.6177 1.1052
C -1.7050 3.0104 -2.8687
H -2.8716 2.6630 -0.5458
C -1.2204 -0.6510 -0.0192
H -3.9699 3.0304 -2.7692
H -5.0657 -0.1220 -0.6752
H 4.8873 -1.9136 0.2303
H -3.2460 1.5290 -3.3755
C 0.9306 0.9881 2.5423
H -0.8276 1.2354 1.5537

Frequencies (harmonic, cm-1): 19, 41, 58, 79, 98, 109, 124, 139, 150, 162, 175, 187, 206, 214, 222, 235, 275, 316, 319, 332, 350, 362, 387, 400, 431, 451, 483, 492, 506, 522, 546, 559, 585, 596, 619, 631, 652, 675, 718, 726, 793, 809, 812, 837, 860, 880, 911, 935, 942, 942, 943, 946, 955, 963, 989, 995, 1009, 1028, 1032, 1052, 1062, 1063, 1085, 1092, 1108, 1111, 1143, 1148, 1166, 1166, 1172, 1176, 1209, 1212, 1214, 1220, 1221, 1252, 1256, 1257, 1262, 1271, 1276, 1302, 1312, 1335, 1338, 1347, 1350, 1356, 1365, 1378, 1382, 1397, 1402, 1414, 1419, 1453, 1456, 1462, 1475, 1486, 1488, 1490, 1510, 1511, 1513, 1521, 1524, 1670, 1689, 1790, 2930, 2952, 2984, 2995, 3017, 3043, 3045, 3054, 3064, 3076, 3090, 3096, 3104, 3114, 3126, 3128, 3142, 3146, 3156, 3243, 3511, 3514, 3518, 3576, 3589, 3675
Zero-point energy: 264.4 kcal/mol
Entropy at 298.15 K (vibrations below 60 cm^-1 counted as 60): 615.6 J/(mol K)
Rotational constants (GHz): 0.516, 0.185, 0.175

**CC(C)C[C@H](O)[C@@H](O)Cc1ccccc1, C13H20O2**

35
CC(C)C[C@H](O)[C@@H](O)Cc1ccccc1
O 1.5950 0.9784 1.9186
H -0.1037 -1.5250 -0.8582
H 1.1655 1.2356 2.7402
C 0.4961 -1.1792 1.9082
H -1.8455 1.7878 2.3555
H 1.4945 -1.6165 1.9944
H -1.4425 -1.7755 1.2122
H 2.6230 1.8600 -3.1507
C -0.4247 -2.1767 1.2053
H 1.9707 2.3399 -0.8150
H 0.9050 1.2086 -4.8096
C -1.0748 1.6151 -2.0892
H 0.1319 -1.0069 2.9238
H -1.4685 1.0556 -4.1220
H -0.6289 -3.1966 -0.6938
C -0.7123 1.3364 -3.4023
H -1.1200 -4.2076 1.5204
H -1.4625 2.7556 0.3180
O -1.1148 1.1682 2.3940
C 0.6207 1.4229 -3.7892
C -0.6587 0.9196 1.0652
C -0.5063 2.2250 0.2861
C 1.2186 2.0661 -1.5439
H 0.2384 2.8416 0.7881
H -1.3724 0.2770 0.5383
H 1.0852 0.0260 0.2275
C -0.1154 1.9825 -1.1453
C -0.4407 -3.4894 1.9796
H -0.7553 -3.3352 3.0117
H 1.0287 -2.7515 -0.2891
C -0.0111 -2.4202 -0.2426
H -2.1154 1.5526 -1.7945
H 0.5564 -3.9338 1.9956
C 1.5852 1.7895 -2.8567
C 0.6586 0.1701 1.2193

Frequencies (harmonic, cm-1): 21, 33, 49, 65, 96, 119, 164, 199, 237, 251, 255, 265, 285, 318, 342, 355, 371, 412, 417, 421, 472, 502, 567, 602, 629, 672, 713, 756, 788, 840, 842, 862, 909, 930, 934, 966, 975, 985, 990, 1006, 1019, 1044, 1050, 1064, 1082, 1098, 1116, 1143, 1170, 1174, 1199, 1200, 1206, 1216, 1234, 1256, 1299, 1313, 1333, 1342, 1362, 1367, 1378, 1383, 1401, 1407, 1424, 1437, 1456, 1485, 1486, 1493, 1496, 1501, 1512, 1519, 1533, 1632, 1654, 3013, 3022, 3024, 3025, 3026, 3031, 3072, 3094, 3098, 3102, 3106, 3107, 3110, 3164, 3175, 3186, 3196, 3207, 3800, 3845
Zero-point energy: 193.7 kcal/mol
Entropy at 298.15 K (vibrations below 60 cm^-1 counted as 60): 525.8 J/(mol K)
Rotational constants (GHz): 0.836, 0.374, 0.318